**Enthalpies of isomers of C7H14S, calculated (gas phase, 298.15 K, ±0.18 kcal/mol)**

{"isomer": "CC(C)(C)C/C=C/S", "relative_enthalpy_kcal_per_mol": 0.7}
{"isomer": "CC(C)(C)C/C=C\\S", "relative_enthalpy_kcal_per_mol": 0.0}